Bond dissociation enthalpies (computed, isolated molecules, 298.15 K, ±0.6 kcal/mol)

O=c1ccoc(-c2ccc([N+](=O)[O-])cc2)c1:

bond	radicals formed	bond dissociation enthalpy (kcal/mol)
C-N	O=c1ccoc(-c2cc[c]cc2)c1 + O=[N+][O-]	72.5
C-H	O=c1c[c]oc(-c2ccc([N+](=O)[O-])cc2)c1 + [H] (hydrogen atom)	112.9
C-H	O=c1ccoc(-c2[c]cc([N+](=O)[O-])cc2)c1 + [H] (hydrogen atom)	114.1
C-H	O=c1[c]c(-c2ccc([N+](=O)[O-])cc2)occ1 + [H] (hydrogen atom)	115.2
C-H	O=c1ccoc(-c2c[c]c([N+](=O)[O-])cc2)c1 + [H] (hydrogen atom)	115.8
C-H	O=c1[c]coc(-c2ccc([N+](=O)[O-])cc2)c1 + [H] (hydrogen atom)	116.6
C-C	O=c1c[c]occ1 + O=[N+]([O-])c1cc[c]cc1	119.1

O=c1ccoc(-c2cccs2)c1:

bond	radicals formed	bond dissociation enthalpy (kcal/mol)
C-H	O=c1c[c]oc(-c2cccs2)c1 + [H] (hydrogen atom)	112.7
C-H	O=c1ccoc(-c2c[c]cs2)c1 + [H] (hydrogen atom)	115.9
C-H	O=c1ccoc(-c2[c]ccs2)c1 + [H] (hydrogen atom)	116.0
C-H	O=c1[c]c(-c2cccs2)occ1 + [H] (hydrogen atom)	116.2
C-H	O=c1[c]coc(-c2cccs2)c1 + [H] (hydrogen atom)	116.6
C-H	O=c1ccoc(-c2cc[c]s2)c1 + [H] (hydrogen atom)	118.0
C-C	O=c1c[c]occ1 + [c]1cccs1	125.0

O=c1ccoc(-c2ccncc2)c1:

bond	radicals formed	bond dissociation enthalpy (kcal/mol)
C-H	O=c1ccoc(-c2c[c]ncc2)c1 + [H] (hydrogen atom)	107.8
C-H	O=c1c[c]oc(-c2ccncc2)c1 + [H] (hydrogen atom)	112.8
C-H	O=c1ccoc(-c2[c]cncc2)c1 + [H] (hydrogen atom)	113.0
C-H	O=c1[c]c(-c2ccncc2)occ1 + [H] (hydrogen atom)	115.4
C-H	O=c1[c]coc(-c2ccncc2)c1 + [H] (hydrogen atom)	116.8
C-C	O=c1c[c]occ1 + [c]1ccncc1	118.2